**Computed conformers (isolated molecules, atoms numbered as in the SMILES, hydrogens last, ±0.4 kJ/mol)**

CNc1ccccc1Oc1cc2cc(Cl)c(C#CF)cc2cn1:

| conformer | shape | ΔE (kJ/mol) |
| --- | --- | --- |
| 1 | C1-N2-C3-C4 15°; C7-C8-O9-C10 100°; C8-O9-C10-C11 176° | 0.00 |
| 2 | C1-N2-C3-C4 17°; C7-C8-O9-C10 93°; C8-O9-C10-C11 -177° | 0.16 |
| 3 | C1-N2-C3-C4 20°; C7-C8-O9-C10 -94°; C8-O9-C10-C11 171° | 1.35 |
| 4 | C1-N2-C3-C4 20°; C7-C8-O9-C10 -87°; C8-O9-C10-C11 166° | 1.47 |
| 5 | C1-N2-C3-C4 20°; C7-C8-O9-C10 -77°; C8-O9-C10-C11 164° | 1.77 |

CC(C)(C)[C@@H]1CC[C@@H]2C[C@H](Nc3ccccc3)CC[C@H]21:

| conformer | shape | ΔE (kJ/mol) |
| --- | --- | --- |
| 1 | C1-C2-C5-C6 54°; C9-C10-N11-C12 173°; C10-N11-C12-C13 159°; C7 on C8 equatorial; N11 on C10 equatorial; C5 on C20 equatorial | 0.00 |
| 2 | C1-C2-C5-C6 175°; C9-C10-N11-C12 63°; C10-N11-C12-C13 26°; C7 on C8 equatorial; N11 on C10 equatorial; C5 on C20 equatorial | 0.03 |
| 3 | C1-C2-C5-C6 175°; C9-C10-N11-C12 89°; C10-N11-C12-C13 -17°; C7 on C8 equatorial; N11 on C10 equatorial; C5 on C20 equatorial | 1.91 |
| 4 | C1-C2-C5-C6 -164°; C9-C10-N11-C12 61°; C10-N11-C12-C13 28°; C7 on C8 equatorial; N11 on C10 equatorial; C5 on C20 equatorial | 2.92 |
| 5 | C1-C2-C5-C6 -66°; C9-C10-N11-C12 71°; C10-N11-C12-C13 -85°; C7 on C8 equatorial; N11 on C10 equatorial; C5 on C20 equatorial | 13.66 |

NCN1c2cccnc2CC[C@@H]1C=O:

| conformer | shape | ΔE (kJ/mol) |
| --- | --- | --- |
| 1 | H15-N1-C2-N3 50°; N1-C2-N3-C4 64°; C11-C12-C13-O14 -127°; hydrogen bond N1-H···O14 2.22 Å | 0.00 |
| 2 | H15-N1-C2-N3 -62°; N1-C2-N3-C4 -62°; C11-C12-C13-O14 100° | 3.84 |
| 3 | H15-N1-C2-N3 -61°; N1-C2-N3-C4 94°; C11-C12-C13-O14 -115°; hydrogen bond N1-H···O14 2.26 Å | 4.45 |
| 4 | H15-N1-C2-N3 68°; N1-C2-N3-C4 70°; C11-C12-C13-O14 103° | 4.87 |

CCOc1nnc2onc(F)c2n1:

| conformer | shape | ΔE (kJ/mol) |
| --- | --- | --- |
| 1 | C1-C2-O3-C4 -180°; C2-O3-C4-N5 0° | 0.00 |
| 2 | C1-C2-O3-C4 -180°; C2-O3-C4-N5 180° | 0.22 |
| 3 | C1-C2-O3-C4 80°; C2-O3-C4-N5 1° | 1.92 |
| 4 | C1-C2-O3-C4 -81°; C2-O3-C4-N5 179° | 2.52 |

CC(C)(C)CB[Si](C)(C)C:

| conformer | shape | ΔE (kJ/mol) |
| --- | --- | --- |
| 1 | C1-C2-C5-B6 -60°; C2-C5-B6-Si7 -176°; C5-B6-Si7-C8 7° | 0.00 |
| 2 | C1-C2-C5-B6 -59°; C2-C5-B6-Si7 170°; C5-B6-Si7-C8 151° | 0.23 |
| 3 | C1-C2-C5-B6 60°; C2-C5-B6-Si7 -180°; C5-B6-Si7-C8 -180° | 1.44 |

C1C[C@@H]2SC[C@@H]3COCN[C@@]32C1:

| conformer | shape | ΔE (kJ/mol) |
| --- | --- | --- |
| 1 | C5 on C6 axial; C12 on C11 axial; C3 on C11 equatorial | 0.00 |
| 2 | C5 on C6 axial; C12 on C11 axial; C3 on C11 equatorial | 27.07 |